Computed vibrations (isolated molecules, harmonic)

**C=C(C)c1ccc(N)s1, C7H9NS**

Harmonic vibrations (cm^-1): 44, 108, 150, 169, 202, 267, 332, 347, 421, 474, 513, 544, 567, 645, 703, 710, 726, 751, 794, 873, 892, 934, 1022, 1040, 1068, 1102, 1112, 1238, 1289, 1325, 1402, 1419, 1443, 1489, 1500, 1535, 1600, 1659, 1672, 3031, 3093, 3132, 3152, 3205, 3219, 3243, 3545, 3643
Zero-point energy: 379 kJ/mol
Entropy at 298.15 K (vibrations below 60 cm^-1 counted as 60): 397.7 J/(mol K)
Rotational constants (GHz): 3.329, 0.945, 0.752

**C=C(C)c1ccc(S(C)(=O)=O)s1, C8H10O2S2**

Harmonic vibrations (cm^-1): 27, 47, 69, 107, 164, 205, 217, 221, 253, 300, 318, 378, 394, 432, 453, 504, 532, 558, 589, 600, 696, 724, 761, 780, 831, 911, 917, 933, 971, 978, 1013, 1042, 1071, 1093, 1116, 1186, 1243, 1329, 1345, 1354, 1385, 1414, 1450, 1459, 1462, 1486, 1490, 1508, 1562, 1680, 3039, 3060, 3103, 3139, 3149, 3165, 3178, 3222, 3236, 3241
Zero-point energy: 437 kJ/mol
Entropy at 298.15 K (vibrations below 60 cm^-1 counted as 60): 466.4 J/(mol K)
Rotational constants (GHz): 1.966, 0.399, 0.359

**C=CCc1ccc(-c2ccccc2)s1, C13H12S**

Harmonic vibrations (cm^-1): 26, 48, 58, 76, 111, 145, 241, 267, 284, 373, 393, 405, 410, 496, 547, 558, 591, 626, 651, 700, 706, 721, 764, 772, 817, 855, 886, 910, 928, 939, 956, 975, 987, 1004, 1017, 1018, 1050, 1067, 1101, 1116, 1173, 1187, 1202, 1224, 1253, 1291, 1309, 1316, 1327, 1356, 1378, 1456, 1478, 1480, 1509, 1543, 1592, 1625, 1651, 1693, 3032, 3078, 3143, 3158, 3177, 3182, 3192, 3199, 3203, 3210, 3218, 3239
Zero-point energy: 548 kJ/mol
Entropy at 298.15 K (vibrations below 60 cm^-1 counted as 60): 471.4 J/(mol K)
Rotational constants (GHz): 1.723, 0.299, 0.266